# Calculated conformers (gas phase, atoms numbered as in the SMILES, hydrogens last, ±0.1 kcal/mol)

## CSCC(=O)CN(C)C

| conformer | shape | energy above the lowest (kcal/mol) |
| --- | --- | --- |
| 1 | C1-S2-C3-C4 -68°; S2-C3-C4-O5 97°; C3-C4-C6-N7 -46°; C4-C6-N7-C8 169° | 0.00 |
| 2 | C1-S2-C3-C4 -69°; S2-C3-C4-O5 94°; C3-C4-C6-N7 167°; C4-C6-N7-C8 68° | 1.36 |
| 3 | C1-S2-C3-C4 -65°; S2-C3-C4-O5 95°; C3-C4-C6-N7 169°; C4-C6-N7-C8 -165° | 1.63 |
| 4 | C1-S2-C3-C4 -68°; S2-C3-C4-O5 93°; C3-C4-C6-N7 172°; C4-C6-N7-C8 -69° | 1.67 |

## C=CN[C@@H](C=C)CC(=O)O

| conformer | shape | energy above the lowest (kcal/mol) |
| --- | --- | --- |
| 1 | C1-C2-N3-C4 7°; C2-N3-C4-C5 73°; N3-C4-C5-C6 7°; N3-C4-C7-C8 -63°; C4-C7-C8-O9 36°; hydrogen bond N3-H···O9 2.13 Å | 0.00 |
| 2 | C1-C2-N3-C4 13°; C2-N3-C4-C5 71°; N3-C4-C5-C6 140°; N3-C4-C7-C8 -64°; C4-C7-C8-O9 32°; hydrogen bond N3-H···O9 2.15 Å | 0.22 |
| 3 | C1-C2-N3-C4 -14°; C2-N3-C4-C5 165°; N3-C4-C5-C6 123°; N3-C4-C7-C8 168°; C4-C7-C8-O9 129° | 0.59 |
| 4 | C1-C2-N3-C4 10°; C2-N3-C4-C5 158°; N3-C4-C5-C6 -130°; N3-C4-C7-C8 165°; C4-C7-C8-O9 -31° | 0.63 |
| 5 | C1-C2-N3-C4 -154°; C2-N3-C4-C5 71°; N3-C4-C5-C6 4°; N3-C4-C7-C8 -65°; C4-C7-C8-O9 34°; hydrogen bond N3-H···O9 2.17 Å | 0.74 |

## C[Si](C)(CC#Cc1conn1)[C@@H]1CCSCN1

| conformer | shape | energy above the lowest (kcal/mol) |
| --- | --- | --- |
| 1 | C1-Si2-C4-C5 -75°; C1-Si2-C12-C13 166°; Si2 on C12 equatorial | 0.00 |
| 2 | C1-Si2-C4-C5 71°; C1-Si2-C12-C13 -27°; Si2 on C12 equatorial | 0.98 |
| 3 | C1-Si2-C4-C5 -59°; C1-Si2-C12-C13 -49°; Si2 on C12 equatorial | 1.15 |
| 4 | C1-Si2-C4-C5 -55°; C1-Si2-C12-C13 -46°; Si2 on C12 equatorial | 1.21 |
| 5 | C1-Si2-C4-C5 61°; C1-Si2-C12-C13 -52°; Si2 on C12 equatorial | 1.57 |

## CC#C[C@@H]1C(=O)NC(=O)[C@H]1Cc1ccccc1

| conformer | shape | energy above the lowest (kcal/mol) |
| --- | --- | --- |
| 1 | C8-C10-C11-C12 67°; C10-C11-C12-C13 -82° | 0.00 |
| 2 | C8-C10-C11-C12 68°; C10-C11-C12-C13 -82° | 0.00 |
| 3 | C8-C10-C11-C12 -180°; C10-C11-C12-C13 77° | 1.19 |
| 4 | C8-C10-C11-C12 -81°; C10-C11-C12-C13 97° | 2.93 |

## O=C1[C@H](O)CC[C@@H]1[C@@H]1CO1

| conformer | shape | energy above the lowest (kcal/mol) |
| --- | --- | --- |
| 1 | C2-C3-O4-H12 18°; C6-C7-C8-C9 43°; hydrogen bond O4-H···O1 2.22 Å | 0.00 |
| 2 | C2-C3-O4-H12 21°; C6-C7-C8-C9 152°; hydrogen bond O4-H···O1 2.23 Å | 0.50 |
| 3 | C2-C3-O4-H12 55°; C6-C7-C8-C9 150° | 1.66 |
| 4 | C2-C3-O4-H12 -42°; C6-C7-C8-C9 23°; hydrogen bond O4-H···O10 2.08 Å | 2.26 |
| 5 | C2-C3-O4-H12 33°; C6-C7-C8-C9 -98° | 2.63 |

## NN[C@@H]1CCC[C@@H]2CN[C@H](B(O)O)[C@@H]3CCNC[C@@H]3[C@H]21

| conformer | shape | energy above the lowest (kcal/mol) |
| --- | --- | --- |
| 1 | H21-N1-N2-C3 -155°; N1-N2-C3-C4 -161°; N9-C10-B11-O12 -167°; C10-B11-O12-H36 4°; C10-B11-O13-H37 178°; hydrogen bond N9-H···O13 2.21 Å | 0.00 |
| 2 | H21-N1-N2-C3 -154°; N1-N2-C3-C4 -62°; N9-C10-B11-O12 -179°; C10-B11-O12-H36 -174°; C10-B11-O13-H37 -1°; hydrogen bond N9-H···N17 2.16 Å; hydrogen bond O13-H···N9 2.02 Å | 1.21 |
| 3 | H21-N1-N2-C3 -88°; N1-N2-C3-C4 -161°; N9-C10-B11-O12 -168°; C10-B11-O12-H36 -178°; C10-B11-O13-H37 179°; hydrogen bond N9-H···O13 2.23 Å | 7.26 |
| 4 | H21-N1-N2-C3 90°; N1-N2-C3-C4 -161°; N9-C10-B11-O12 71°; C10-B11-O12-H36 -175°; C10-B11-O13-H37 177° | 9.63 |